**Reaction enthalpies from bond strengths (calculated, isolated molecules, 298.15 K, bond dissociation enthalpies in kcal/mol, ±0.5 kcal/mol)**

CCN1CCC(C#N)C1 + O -> N#CO + CCN1CCCC1; broken C-C in CCN1CCC(C#N)C1 118.3, O-H in O 118.6; formed C-O in N#CO 117.6, C-H in CCN1CCCC1 97.4; ΔH 236.9 - 215.0 = 21.9 kcal/mol

CCN1CCC(CN)C1 + C -> CCN1CCC(C)C1 + CN; broken C-C in CCN1CCC(CN)C1 80.0, C-H in C 104.7; formed C-C in CCN1CCC(C)C1 87.1, C-H in CN 92.7; ΔH 184.7 - 179.8 = 4.9 kcal/mol

CCN1CCC(Cl)C1 + F -> CCF + ClC1CCNC1; broken C-N in CCN1CCC(Cl)C1 77.3, F-H in F 136.3; formed C-F in CCF 113.1, N-H in ClC1CCNC1 91.3; ΔH 213.6 - 204.4 = 9.2 kcal/mol

CCN1CCC(N)C1 + Cl -> NC1CCN(Cl)C1 + CC; broken N-C in CCN1CCC(N)C1 77.9, Cl-H in Cl 103.0; formed N-Cl in NC1CCN(Cl)C1 55.6, C-H in CC 101.0; ΔH 180.9 - 156.6 = 24.3 kcal/mol